## Computed enthalpies of isomers of C10H16OS3 (gas phase, 298.15 K, machine-learned potential, ±1 kJ/mol)

isomer: enthalpy above the lowest of these (kJ/mol)
CC(=O)[C@H]1C[C@H](S)S[C@@H]2CSCC[C@H]21: 0
CC(=O)[C@H]1C[C@H](S)S[C@@H]2CSCC[C@@H]21: 20
CC(=O)[C@H]1C[C@@H](S)S[C@H]2CSCC[C@H]21: 2
CC(=O)[C@H]1C[C@H](S)S[C@H]2CSCC[C@H]21: 17